Conformers (calculated, gas phase, atoms numbered as in the SMILES, hydrogens last, ±0.004 eV)

C1C[C@H]2CN[C@@H]3CCOC[C@]23N1:

| conformer | shape | relative energy (eV) |
| --- | --- | --- |
| 1 | N5 on C6 equatorial; N12 on C11 equatorial; C3 on C11 axial | 0.000 |
| 2 | N5 on C6 axial; N12 on C11 axial; C3 on C11 equatorial | 0.050 |
| 3 | differs in other angles | 0.064 |
| 4 | differs in other angles | 0.096 |
| 5 | differs in other angles | 0.125 |

C1C[C@H]2CN[C@@H]3CCOC[C@@]23N1:

| conformer | shape | relative energy (eV) |
| --- | --- | --- |
| 1 | N5 on C6 equatorial; N12 on C11 axial; C3 on C11 equatorial | 0.000 |
| 2 | N5 on C6 equatorial; N12 on C11 axial; C3 on C11 equatorial | 0.032 |
| 3 | differs in other angles | 0.098 |
| 4 | differs in other angles | 0.127 |
| 5 | differs in other angles | 0.162 |

C1C[C@H]2CN[C@H]3CNC[C@@]23C1:

| conformer | shape | relative energy (eV) |
| --- | --- | --- |
| 1 | differs in other angles | 0.000 |
| 2 | differs in other angles | 0.064 |

C1C[C@H]2CN[C@@H]3CNC[C@]23C1:

| conformer | shape | relative energy (eV) |
| --- | --- | --- |
| 1 | differs in other angles | 0.000 |
| 2 | differs in other angles | 0.051 |
| 3 | differs in other angles | 0.095 |

C1C[C@H]2CN[C@H]3NCN[C@@H]3C[C@H]2C1:

| conformer | shape | relative energy (eV) |
| --- | --- | --- |
| 1 | differs in other angles | 0.000 |
| 2 | differs in other angles | 0.048 |
| 3 | differs in other angles | 0.087 |
| 4 | differs in other angles | 0.130 |
| 5 | differs in other angles | 0.216 |

C1C[C@H]2CN[C@@H]3NCN[C@H]3C[C@H]2C1:

| conformer | shape | relative energy (eV) |
| --- | --- | --- |
| 1 | differs in other angles | 0.000 |
| 2 | differs in other angles | 0.036 |
| 3 | differs in other angles | 0.049 |
| 4 | differs in other angles | 0.072 |
| 5 | differs in other angles | 0.148 |